Calculated proton affinities (isolated molecules, 298.15 K, ±0.5 kcal/mol)

NS(=O)(=O)C1CCCCCC1NC(=O)c1ccc2cn[nH]c2c1:

ion formed	atom	proton affinity (kcal/mol)
NS(=O)(=O)C1CCCCCC1NC(=[OH+])c1ccc2cn[nH]c2c1	O	222.5
NS(=O)(=O)C1CCCCCC1NC(=O)c1ccc2c[nH+][nH]c2c1	N	216.4

C#Cc1nc(CC)no1:

ion formed	atom	proton affinity (kcal/mol)
C#Cc1[nH+]c(CC)no1	N	204.8
C#Cc1nc(CC)[nH+]o1	N	200.0

COC1=CC1:

ion formed	atom	proton affinity (kcal/mol)
C[OH+]C1=CC1	O	175.9